# Vibrations (calculated, isolated molecules, harmonic)

## FC(F)[C@@H]1C[C@H](Cl)[C@H](F)C1, C6H8ClF3

Harmonic vibrations (cm^-1): 47, 82, 105, 178, 215, 286, 311, 369, 373, 451, 501, 574, 633, 754, 823, 857, 896, 946, 983, 995, 1036, 1048, 1087, 1118, 1129, 1180, 1203, 1238, 1262, 1280, 1304, 1327, 1337, 1352, 1369, 1388, 1397, 1448, 1488, 1503, 3074, 3077, 3088, 3089, 3106, 3120, 3133, 3143
Zero-point energy: 86.8 kcal/mol
Entropy at 298.15 K (vibrations below 60 cm^-1 counted as 60): 405.2 J/(mol K)
Rotational constants (GHz): 2.185, 0.645, 0.576

## C=CCCCC1CCC1, C9H16

Harmonic vibrations (cm^-1): 50, 54, 93, 111, 138, 178, 253, 292, 395, 441, 447, 630, 653, 746, 773, 791, 843, 908, 933, 937, 943, 955, 978, 997, 1019, 1031, 1049, 1070, 1117, 1139, 1189, 1203, 1222, 1249, 1258, 1260, 1266, 1279, 1293, 1310, 1322, 1335, 1344, 1387, 1410, 1459, 1482, 1486, 1488, 1492, 1509, 1518, 1694, 3005, 3015, 3023, 3032, 3043, 3046, 3053, 3059, 3067, 3078, 3110, 3113, 3130, 3136, 3145, 3234
Zero-point energy: 144.0 kcal/mol
Entropy at 298.15 K (vibrations below 60 cm^-1 counted as 60): 419.2 J/(mol K)
Rotational constants (GHz): 5.907, 0.536, 0.515

## C[C@H](c1cnn[nH]1)[C@@H]1NCN[C@@](C)(C#Cc2nccs2)[C@@H]1C, C15H20N6S

Harmonic vibrations (cm^-1): 27, 42, 54, 61, 77, 104, 105, 132, 143, 168, 182, 192, 212, 223, 241, 258, 274, 283, 318, 328, 345, 367, 378, 420, 446, 461, 502, 528, 541, 561, 585, 601, 634, 660, 671, 702, 717, 724, 736, 744, 785, 806, 819, 837, 856, 890, 897, 906, 909, 927, 967, 990, 993, 1027, 1050, 1052, 1064, 1076, 1083, 1092, 1106, 1121, 1127, 1132, 1154, 1168, 1174, 1193, 1216, 1235, 1245, 1262, 1270, 1300, 1315, 1327, 1353, 1355, 1356, 1374, 1395, 1399, 1408, 1409, 1416, 1426, 1436, 1468, 1478, 1493, 1497, 1498, 1502, 1508, 1509, 1515, 1516, 1524, 1623, 2271, 2987, 3027, 3038, 3043, 3046, 3052, 3054, 3102, 3113, 3119, 3122, 3128, 3146, 3146, 3236, 3267, 3267, 3412, 3497, 3510
Zero-point energy: 217.5 kcal/mol
Entropy at 298.15 K (vibrations below 60 cm^-1 counted as 60): 615.0 J/(mol K)
Rotational constants (GHz): 0.316, 0.224, 0.165

## C[C@H]1[C@H]([C@H](C)c2cnn[nH]2)NCN[C@@]1(C)C#Cc1nccs1, C15H20N6S

Harmonic vibrations (cm^-1): 7, 16, 33, 52, 63, 72, 108, 126, 135, 151, 176, 202, 210, 236, 239, 253, 263, 284, 329, 339, 356, 370, 402, 419, 425, 462, 488, 520, 534, 569, 590, 626, 629, 648, 659, 688, 708, 720, 735, 758, 786, 796, 817, 839, 846, 890, 909, 910, 922, 932, 962, 982, 996, 1027, 1050, 1054, 1069, 1076, 1077, 1089, 1109, 1118, 1125, 1136, 1145, 1167, 1179, 1195, 1206, 1232, 1233, 1251, 1275, 1293, 1311, 1338, 1349, 1353, 1356, 1371, 1376, 1390, 1406, 1411, 1416, 1419, 1448, 1461, 1470, 1492, 1494, 1500, 1504, 1507, 1518, 1519, 1520, 1523, 1608, 2282, 2992, 3012, 3035, 3041, 3044, 3047, 3078, 3103, 3116, 3120, 3123, 3125, 3130, 3151, 3234, 3264, 3269, 3484, 3509, 3581
Zero-point energy: 217.4 kcal/mol
Entropy at 298.15 K (vibrations below 60 cm^-1 counted as 60): 622.8 J/(mol K)
Rotational constants (GHz): 0.334, 0.169, 0.129